Computed conformers of CSCNC(=O)CN (isolated molecules, atoms numbered as in the SMILES, hydrogens last, from a machine-learned potential, ±0.4 kJ/mol)

| conformer | shape | energy above the lowest (kJ/mol) |
| --- | --- | --- |
| 1 | C1-S2-C3-N4 -65°; S2-C3-N4-C5 104°; C3-N4-C5-O6 5°; N4-C5-C7-N8 -12°; C5-C7-N8-H17 154° | 0.00 |
| 2 | C1-S2-C3-N4 67°; S2-C3-N4-C5 -104°; C3-N4-C5-O6 -4°; N4-C5-C7-N8 -17°; C5-C7-N8-H17 154°; hydrogen bond N4-H···N8 2.17 Å | 0.09 |
| 3 | C1-S2-C3-N4 66°; S2-C3-N4-C5 -103°; C3-N4-C5-O6 -8°; N4-C5-C7-N8 165°; C5-C7-N8-H17 -67° | 7.94 |

18
CSCNC(=O)CN conformer 1, 0.00 kJ/mol
C 2.177 -0.705 -1.414
S 0.758 -1.453 -2.233
C -0.493 -0.218 -1.808
N -0.770 -0.124 -0.402
C -0.295 0.892 0.355
O 0.317 1.851 -0.084
C -0.567 0.757 1.845
N -1.519 -0.303 2.163
H 2.371 0.288 -1.810
H 3.029 -1.351 -1.607
H 2.013 -0.644 -0.340
H -0.167 0.764 -2.142
H -1.387 -0.510 -2.354
H -1.170 -0.901 0.101
H -0.853 1.749 2.199
H 0.392 0.521 2.305
H -1.368 -0.653 3.098
H -2.467 0.042 2.126

18
CSCNC(=O)CN conformer 2, 0.09 kJ/mol
C -0.693 -1.451 2.107
S 0.920 -0.735 2.467
C 1.588 -0.694 0.787
N 0.909 0.214 -0.095
C 0.046 -0.213 -1.045
O -0.189 -1.385 -1.288
C -0.608 0.901 -1.850
N -0.499 2.209 -1.209
H -0.586 -2.434 1.657
H -1.262 -0.806 1.442
H -1.218 -1.537 3.055
H 2.632 -0.408 0.894
H 1.528 -1.686 0.346
H 0.953 1.211 0.050
H -1.630 0.577 -2.054
H -0.086 0.931 -2.806
H -0.544 2.948 -1.894
H -1.263 2.357 -0.564

18
CSCNC(=O)CN conformer 3, 7.94 kJ/mol
C -2.461 0.886 0.287
S -1.995 0.583 2.000
C -0.731 -0.680 1.732
N 0.442 -0.204 1.044
C 0.660 -0.461 -0.276
O -0.032 -1.220 -0.929
C 1.836 0.295 -0.887
N 2.274 -0.210 -2.169
H -1.621 1.283 -0.279
H -3.257 1.626 0.304
H -2.819 -0.027 -0.181
H -0.467 -1.046 2.722
H -1.140 -1.496 1.143
H 0.983 0.521 1.483
H 2.673 0.296 -0.189
H 1.523 1.336 -1.000
H 2.673 -1.132 -2.048
H 1.461 -0.349 -2.756